Bond dissociation enthalpy by substituent, calculated (isolated molecules, 298.15 K, ±0.4 kcal/mol)

{"substituent": "tert-butyl", "molecule": "CC(C)(C)c1cc2ccccc2o1", "product": "CC(C)(C)c1cc2c[c]ccc2o1 + [H]", "bond_dissociation_enthalpy_kcal_per_mol": 113.1}
{"substituent": "hydroxymethyl", "molecule": "OCc1cc2ccccc2o1", "product": "OCc1cc2c[c]ccc2o1 + [H]", "bond_dissociation_enthalpy_kcal_per_mol": 113.3}
{"substituent": "ethynyl", "molecule": "C#Cc1cc2ccccc2o1", "product": "C#Cc1cc2c[c]ccc2o1 + [H]", "bond_dissociation_enthalpy_kcal_per_mol": 113.3}
{"substituent": "carboxy", "molecule": "O=C(O)c1cc2ccccc2o1", "product": "O=C(O)c1cc2c[c]ccc2o1 + [H]", "bond_dissociation_enthalpy_kcal_per_mol": 113.4}
{"substituent": "nitro", "molecule": "O=[N+]([O-])c1cc2ccccc2o1", "product": "O=[N+]([O-])c1cc2c[c]ccc2o1 + [H]", "bond_dissociation_enthalpy_kcal_per_mol": 113.6}

{"substituent": "amino", "molecule": "C=CCC(O)CN", "product": "C=CCC(O)[CH]N + [H]", "bond_dissociation_enthalpy_kcal_per_mol": 92.7}
{"substituent": "methoxycarbonyl", "molecule": "C=CCC(O)CC(=O)OC", "product": "C=CCC(O)[CH]C(=O)OC + [H]", "bond_dissociation_enthalpy_kcal_per_mol": 96.3}
{"substituent": "cyclopropyl", "molecule": "C=CCC(O)CC1CC1", "product": "C=CCC(O)[CH]C1CC1 + [H]", "bond_dissociation_enthalpy_kcal_per_mol": 98.3}
{"substituent": "chloro", "molecule": "C=CCC(O)CCl", "product": "C=CCC(O)[CH]Cl + [H]", "bond_dissociation_enthalpy_kcal_per_mol": 99.2}
{"substituent": "fluoro", "molecule": "C=CCC(O)CF", "product": "C=CCC(O)[CH]F + [H]", "bond_dissociation_enthalpy_kcal_per_mol": 101.2}

{"substituent": "vinyl", "molecule": "C=CCCCCO", "product": "C=C[CH]CCCO + [H]", "bond_dissociation_enthalpy_kcal_per_mol": 84.4}
{"substituent": "ethynyl", "molecule": "C#CCCCCO", "product": "C#C[CH]CCCO + [H]", "bond_dissociation_enthalpy_kcal_per_mol": 88.4}
{"substituent": "acetoxy", "molecule": "CC(=O)OCCCCO", "product": "CC(=O)O[CH]CCCO + [H]", "bond_dissociation_enthalpy_kcal_per_mol": 97.4}
{"substituent": "fluoromethyl", "molecule": "OCCCCCF", "product": "OCCC[CH]CF + [H]", "bond_dissociation_enthalpy_kcal_per_mol": 99.8}
{"substituent": "trifluoromethyl", "molecule": "OCCCCC(F)(F)F", "product": "OCCC[CH]C(F)(F)F + [H]", "bond_dissociation_enthalpy_kcal_per_mol": 102.0}